Conformers (computed, isolated molecules, atoms numbered as in the SMILES, hydrogens last, from a machine-learned potential, ±0.1 kcal/mol)

CS[C@H](Br)c1ccccc1

conformer: shape | relative energy (kcal/mol)
1: C1-S2-C3-Br4 -63°; S2-C3-C5-C6 56° | 0.00
2: C1-S2-C3-Br4 71°; S2-C3-C5-C6 -84° | 1.01

CS[C@H](C(C)=O)c1ccccc1

1: C1-S2-C3-C4 -64°; S2-C3-C4-C5 -79°; S2-C3-C7-C8 -148° | 0.00
2: C1-S2-C3-C4 72°; S2-C3-C4-C5 91°; S2-C3-C7-C8 -84° | 0.36
3: C1-S2-C3-C4 -175°; S2-C3-C4-C5 159°; S2-C3-C7-C8 60° | 0.79
4: C1-S2-C3-C4 -171°; S2-C3-C4-C5 86°; S2-C3-C7-C8 56° | 1.54

CS[C@H](C=O)c1ccccc1

1: C1-S2-C3-C4 -67°; S2-C3-C4-O5 101°; S2-C3-C6-C7 -130° | 0.00
2: C1-S2-C3-C4 70°; S2-C3-C4-O5 -102°; S2-C3-C6-C7 -91° | 1.01
3: C1-S2-C3-C4 -179°; S2-C3-C4-O5 -4°; S2-C3-C6-C7 62° | 1.94
4: C1-S2-C3-C4 -62°; S2-C3-C4-O5 -5°; S2-C3-C6-C7 -110° | 2.29